## Conformers of O=C(O)CC=C=CB(O)O, calculated (gas phase, atoms numbered as in the SMILES, hydrogens last, ±0.4 kJ/mol)

conformer  shape                                                                                        relative energy (kJ/mol)
1          O1-C2-O3-H11 -1°; O1-C2-C4-C5 -126°; C2-C4-C5-C6 -102°; C6-C7-B8-O9 167°; C7-B8-O9-H16 179°  0.00
2          O1-C2-O3-H11 -1°; O1-C2-C4-C5 118°; C2-C4-C5-C6 -18°; C6-C7-B8-O9 161°; C7-B8-O9-H16 -2°     13.24
3          O1-C2-O3-H11 1°; O1-C2-C4-C5 12°; C2-C4-C5-C6 128°; C6-C7-B8-O9 -177°; C7-B8-O9-H16 0°       14.50
4          O1-C2-O3-H11 1°; O1-C2-C4-C5 -124°; C2-C4-C5-C6 118°; C6-C7-B8-O9 0°; C7-B8-O9-H16 -180°     24.22
5          O1-C2-O3-H11 -1°; O1-C2-C4-C5 79°; C2-C4-C5-C6 119°; C6-C7-B8-O9 1°; C7-B8-O9-H16 -180°      25.22